**Reaction enthalpies from bond strengths, calculated (gas phase, 298.15 K, bond dissociation enthalpies in kJ/mol, ±2 kJ/mol)**

ClC1NC1c1cccs1 + N (ammonia) → NC1NC1c1cccs1 + Cl (hydrogen chloride)
Broken: C-Cl in ClC1NC1c1cccs1 378, N-H in N (ammonia) 449
Formed: C-N in NC1NC1c1cccs1 400, Cl-H in Cl (hydrogen chloride) 431
ΔH = 827 - 831 = -4 kJ/mol